Computed electron affinities of radicals (gas phase, 298.15 K, ±0.6 kcal/mol)

radical: anion | electron affinity (kcal/mol)
- [CH2]C(=O)c1ccc2c(C3CC3)c[nH]c2c1: [CH2-]C(=O)c1ccc2c(C3CC3)c[nH]c2c1 | 45.6
- [CH2]C(=O)c1ccc2c(C(C)C)c[nH]c2c1: [CH2-]C(=O)c1ccc2c(C(C)C)c[nH]c2c1 | 45.8
- CC(=O)c1ccc2c(c1)[N]C=C2C1CC1: CC(=O)c1ccc2c(C3CC3)c[n-]c2c1 | 62.1
- CC(=O)c1ccc2c(c1)[N]C=C2C(C)C: CC(=O)c1ccc2c(C(C)C)c[n-]c2c1 | 64.0